Electron affinities of radicals, computed (isolated molecules, 298.15 K, machine-learned potential, ±0.02 eV)

| radical | anion | electron affinity (eV) |
| --- | --- | --- |
| C=CC1CCN(C([O])=O)C1 | C=CC1CCN(C(=O)[O-])C1 | 3.292 |